Relaxed molecules, computed positions (Å). Atoms in the order of the SMILES, hydrogens last

C#CC[C@@H]1CC[C@@H](S)C1:

Positions:
C1 2.28 -1.92 -0.87
C2 2.01 -0.74 -0.97
C3 1.64 0.67 -1.08
C4 0.33 0.99 -0.37
C5 0.40 0.77 1.16
C6 -0.95 0.18 1.54
C7 -1.26 -0.72 0.35
S8 -2.92 -1.42 0.29
C9 -0.86 0.13 -0.85
H10 2.54 -2.94 -0.80
H11 2.45 1.28 -0.66
H12 1.57 0.93 -2.13
H13 0.11 2.04 -0.56
H14 0.64 1.68 1.70
H15 1.18 0.04 1.38
H16 -1.71 0.96 1.60
H17 -0.95 -0.36 2.49
H18 -0.61 -1.60 0.40
H19 -3.57 -0.25 0.22
H20 -1.70 0.77 -1.13
H21 -0.61 -0.48 -1.72

CC/C=C\[C@@H](O)[N+](=O)[O-]:

Positions:
C1 0.84 0.24 -2.31
C2 0.17 1.08 -1.22
C3 -1.02 0.37 -0.66
C4 -1.17 -0.12 0.57
C5 -0.17 0.00 1.67
O6 -0.72 0.08 2.93
N7 0.72 -1.25 1.60
O8 0.37 -2.21 2.28
O9 1.66 -1.23 0.84
H10 0.14 0.00 -3.10
H11 1.67 0.79 -2.76
H12 1.23 -0.68 -1.90
H13 -0.15 2.03 -1.65
H14 0.90 1.30 -0.45
H15 -1.83 0.21 -1.36
H16 -2.08 -0.65 0.84
H17 0.52 0.82 1.54
H18 -1.08 -0.79 3.15